Conformers of CN(C)C/C=C\C(=O)CS (calculated, gas phase, atoms numbered as in the SMILES, hydrogens last, ±0.4 kJ/mol):

conformer,shape,energy above the lowest (kJ/mol)
1,C1-N2-C4-C5 71°; N2-C4-C5-C6 -163°; C5-C6-C7-O8 -13°; C6-C7-C9-S10 73°; C7-C9-S10-H23 59°,0.00
2,C1-N2-C4-C5 70°; N2-C4-C5-C6 -158°; C5-C6-C7-O8 -16°; C6-C7-C9-S10 73°; C7-C9-S10-H23 59°,0.08
3,C1-N2-C4-C5 -167°; N2-C4-C5-C6 -172°; C5-C6-C7-O8 -2°; C6-C7-C9-S10 -70°; C7-C9-S10-H23 -60°,0.54
4,C1-N2-C4-C5 72°; N2-C4-C5-C6 -164°; C5-C6-C7-O8 -11°; C6-C7-C9-S10 -177°; C7-C9-S10-H23 -4°,1.02